Computed conformers (isolated molecules, atoms numbered as in the SMILES, hydrogens last, from a machine-learned potential, ±0.4 kJ/mol)

C#Cc1cc2nc([N+](=O)[O-])nnc2cc1CCc1ccc(O)nn1

{"conformer": "1", "shape": "N6-C7-N8-O9 -53°; C14-C15-C16-C17 -96°; C15-C16-C17-C18 59°; C16-C17-C18-C19 -115°; C20-C21-O22-H34 179°", "energy_above_the_lowest_kj_per_mol": 0.0}
{"conformer": "2", "shape": "N6-C7-N8-O9 -54°; C14-C15-C16-C17 -97°; C15-C16-C17-C18 60°; C16-C17-C18-C19 -121°; C20-C21-O22-H34 179°", "energy_above_the_lowest_kj_per_mol": 0.0}
{"conformer": "3", "shape": "N6-C7-N8-O9 -52°; C14-C15-C16-C17 -100°; C15-C16-C17-C18 61°; C16-C17-C18-C19 -135°; C20-C21-O22-H34 179°", "energy_above_the_lowest_kj_per_mol": 0.5}
{"conformer": "4", "shape": "N6-C7-N8-O9 -129°; C14-C15-C16-C17 -100°; C15-C16-C17-C18 57°; C16-C17-C18-C19 85°; C20-C21-O22-H34 -179°", "energy_above_the_lowest_kj_per_mol": 2.2}
{"conformer": "5", "shape": "N6-C7-N8-O9 -125°; C14-C15-C16-C17 99°; C15-C16-C17-C18 -57°; C16-C17-C18-C19 -83°; C20-C21-O22-H34 180°", "energy_above_the_lowest_kj_per_mol": 2.4}

CCc1csc(C=O)n1

{"conformer": "1", "shape": "C1-C2-C3-C4 -115°; S5-C6-C7-O8 1°", "energy_above_the_lowest_kj_per_mol": 0.0}
{"conformer": "2", "shape": "C1-C2-C3-C4 0°; S5-C6-C7-O8 0°", "energy_above_the_lowest_kj_per_mol": 0.5}
{"conformer": "3", "shape": "C1-C2-C3-C4 179°; S5-C6-C7-O8 0°", "energy_above_the_lowest_kj_per_mol": 6.2}
{"conformer": "4", "shape": "C1-C2-C3-C4 -116°; S5-C6-C7-O8 -179°", "energy_above_the_lowest_kj_per_mol": 16.7}

Cc1c(C(=O)O)c(NN)c2cnc(CNN)cc2c1B(O)O

{"conformer": "1", "shape": "C2-C3-C4-O5 110°; C3-C4-O6-H26 175°; C3-C7-N8-N9 -26°; C7-N8-N9-H28 -35°; N12-C13-C14-N15 38°", "energy_above_the_lowest_kj_per_mol": 0.0}
{"conformer": "2", "shape": "C2-C3-C4-O5 -40°; C3-C4-O6-H26 16°; C3-C7-N8-N9 -63°; C7-N8-N9-H28 -91°; N12-C13-C14-N15 34°", "energy_above_the_lowest_kj_per_mol": 7.6}
{"conformer": "3", "shape": "C2-C3-C4-O5 -146°; C3-C4-O6-H26 179°; C3-C7-N8-N9 -134°; C7-N8-N9-H28 92°; N12-C13-C14-N15 162°; hydrogen bond N8-H···O5 1.90 Å", "energy_above_the_lowest_kj_per_mol": 9.1}
{"conformer": "4", "shape": "C2-C3-C4-O5 -134°; C3-C4-O6-H26 1°; C3-C7-N8-N9 113°; C7-N8-N9-H28 -29°; N12-C13-C14-N15 -132°; hydrogen bond N8-H···O5 2.07 Å", "energy_above_the_lowest_kj_per_mol": 17.4}
{"conformer": "5", "shape": "C2-C3-C4-O5 144°; C3-C4-O6-H26 -179°; C3-C7-N8-N9 -113°; C7-N8-N9-H28 -89°; N12-C13-C14-N15 88°; hydrogen bond N8-H···O5 1.99 Å", "energy_above_the_lowest_kj_per_mol": 28.5}

CC(C)[C@H]1C[C@H](Br)C(=O)O1

{"conformer": "1", "shape": "C1-C2-C4-C5 62°", "energy_above_the_lowest_kj_per_mol": 0.0}
{"conformer": "2", "shape": "C1-C2-C4-C5 65°", "energy_above_the_lowest_kj_per_mol": 3.1}
{"conformer": "3", "shape": "C1-C2-C4-C5 -55°", "energy_above_the_lowest_kj_per_mol": 9.6}
{"conformer": "4", "shape": "C1-C2-C4-C5 70°", "energy_above_the_lowest_kj_per_mol": 9.8}
{"conformer": "5", "shape": "C1-C2-C4-C5 -53°", "energy_above_the_lowest_kj_per_mol": 9.8}

C/N=C(\C=O)CC1CCC1

{"conformer": "1", "shape": "N2-C3-C4-O5 -176°; N2-C3-C6-C7 -101°; C3-C6-C7-C8 65°", "energy_above_the_lowest_kj_per_mol": 0.0}
{"conformer": "2", "shape": "N2-C3-C4-O5 175°; N2-C3-C6-C7 -7°; C3-C6-C7-C8 -176°", "energy_above_the_lowest_kj_per_mol": 0.7}
{"conformer": "3", "shape": "N2-C3-C4-O5 -176°; N2-C3-C6-C7 -3°; C3-C6-C7-C8 -70°", "energy_above_the_lowest_kj_per_mol": 0.7}
{"conformer": "4", "shape": "N2-C3-C4-O5 -171°; N2-C3-C6-C7 -91°; C3-C6-C7-C8 -174°", "energy_above_the_lowest_kj_per_mol": 1.3}
{"conformer": "5", "shape": "N2-C3-C4-O5 -173°; N2-C3-C6-C7 -101°; C3-C6-C7-C8 170°", "energy_above_the_lowest_kj_per_mol": 2.6}

CN(C)[C@H](O)C(=O)OCBr

{"conformer": "1", "shape": "C1-N2-C4-O5 60°; N2-C4-O5-H18 -104°; N2-C4-C6-O7 112°; C4-C6-O8-C9 176°; C6-O8-C9-Br10 -82°; hydrogen bond O5-H···O7 2.10 Å", "energy_above_the_lowest_kj_per_mol": 0.0}
{"conformer": "2", "shape": "C1-N2-C4-O5 59°; N2-C4-O5-H18 -109°; N2-C4-C6-O7 115°; C4-C6-O8-C9 -179°; C6-O8-C9-Br10 84°; hydrogen bond O5-H···O7 2.08 Å", "energy_above_the_lowest_kj_per_mol": 1.7}
{"conformer": "3", "shape": "C1-N2-C4-O5 -160°; N2-C4-O5-H18 -105°; N2-C4-C6-O7 101°; C4-C6-O8-C9 173°; C6-O8-C9-Br10 -86°; hydrogen bond O5-H···O7 2.11 Å", "energy_above_the_lowest_kj_per_mol": 6.8}
{"conformer": "4", "shape": "C1-N2-C4-O5 57°; N2-C4-O5-H18 -104°; N2-C4-C6-O7 111°; C4-C6-O8-C9 179°; C6-O8-C9-Br10 -180°; hydrogen bond O5-H···O7 2.10 Å", "energy_above_the_lowest_kj_per_mol": 10.2}